# Proton affinities (computed, gas phase, 298.15 K, from a machine-learned potential, ±0.5 kcal/mol)

## C=C(C)C(O)C=COc1ccccc1

{"ion_formed": "C=C(C)C([OH2+])C=COc1ccccc1", "atom": "O", "proton_affinity_kcal_per_mol": 206.0}
{"ion_formed": "C=C(C)C(O)C=C[OH+]c1ccccc1", "atom": "O", "proton_affinity_kcal_per_mol": 188.0}

## COC(=O)OC[N+](=O)[O-]

{"ion_formed": "COC(=[OH+])OC[N+](=O)[O-]", "atom": "O", "proton_affinity_kcal_per_mol": 187.0}
{"ion_formed": "C[OH+]C(=O)OC[N+](=O)[O-]", "atom": "O", "proton_affinity_kcal_per_mol": 165.6}

## NCC1=CC1C(F)(F)F

{"ion_formed": "[NH3+]CC1=CC1C(F)(F)F", "atom": "N", "proton_affinity_kcal_per_mol": 212.6}

## CC(C(=O)O)C1CC1

{"ion_formed": "CC(C(O)=[OH+])C1CC1", "atom": "O", "proton_affinity_kcal_per_mol": 199.3}

## C=Cc1ccccc1OC

{"ion_formed": "C=Cc1ccccc1[OH+]C", "atom": "O", "proton_affinity_kcal_per_mol": 192.5}

## CS(=O)(=O)c1ccc(Cl)[nH]1

{"ion_formed": "CS(=O)(=[OH+])c1ccc(Cl)[nH]1", "atom": "O", "proton_affinity_kcal_per_mol": 194.7}

## C=CCOC(C=C)[Si](C)(C)C

{"ion_formed": "C=CC[OH+]C(C=C)[Si](C)(C)C", "atom": "O", "proton_affinity_kcal_per_mol": 205.1}

## CS(=O)(=O)C=O

{"ion_formed": "CS(=O)(=[OH+])C=O", "atom": "O", "proton_affinity_kcal_per_mol": 179.8}
{"ion_formed": "CS(=O)(=O)C=[OH+]", "atom": "O", "proton_affinity_kcal_per_mol": 166.8}

## COC(c1ccccc1)S(C)=O

{"ion_formed": "COC(c1ccccc1)S(C)=[OH+]", "atom": "O", "proton_affinity_kcal_per_mol": 219.8}